Calculated enthalpies of isomers (gas phase, 298.15 K):

**C8H14N4O2 (±1 kJ/mol)**

isomer: ΔH relative to the lowest isomer listed (kJ/mol)
- CC(C)(C)/C(=N/O)c1cc(NO)[nH]n1: 0
- CC(C)(C)/C(=N\O)c1cc(NO)[nH]n1: 15

**C16H23F4N3O (±1.4 kJ/mol)**

- CN(C)[C@@]1(F)CCCCN[C@@H]1NCc1cccc(OC(F)(F)F)c1: 0
- CN(C)[C@@]1(F)CCCCN[C@H]1NCc1cccc(OC(F)(F)F)c1: 10

**C7H7NO3 (±0.9 kJ/mol)**

- N#CCC(=O)/C=C(\O)[C@@H]1CO1: 0
- N#CCC(=O)/C=C(/O)[C@@H]1CO1: 23

**C5H11FN2 (±0.8 kJ/mol)**

- CN(C)[N@@]1C[C@@H]1CF: 0
- CN(C)[N@@]1C[C@H]1CF: 8

**C7H12O3 (±1.9 kJ/mol)**

- CC(=O)C[C@@H](C)OC(C)=O: 0
- C=C[C@@H](CCCO)C(=O)O: 66
- C=C(C)[C@@H](COC)C(=O)O: 99
- COCCC(=O)CC(C)=O: 107
- O=C(CC1CC1)OCCO: 127
- C1C[C@@H]2OCOC[C@H]2CO1: 134
- COC/C=C(\O)CC(C)=O: 146
- O=C=C(CCO)CCCO: 175

**C7H15O3P (±0.9 kJ/mol)**

- CO[C@@H]1CO[C@H](P(C)(C)=O)C1: 0
- CO[C@@H]1CO[C@@H](P(C)(C)=O)C1: 1

**C12H13F3NO3PS (±1.3 kJ/mol)**

- CP(C)Cc1cc(S)c(C(=O)OC(F)(F)F)cc1/C=N/O: 0
- CP(C)Cc1cc(S)c(C(=O)OC(F)(F)F)cc1/C=N\O: 7

**C8H13Cl (±0.8 kJ/mol)**

- C=C[C@@H]1CCC[C@H](Cl)C1: 0
- C=C[C@@H]1CCC[C@@H](Cl)C1: 1